Reaction thermochemistry, calculated (isolated molecules, 298.15 K, machine-learned potential, ±2 kJ/mol):

reaction	type	heat of reaction (kJ/mol)	ΔG (kJ/mol)
COCC(C)F + C → CCF + CCOC	exchange of groups with methane	23	15
COCC(F)C1CO1 + ClCl → COCC(F)(Cl)C1CO1 + Cl	chlorination of a saturated carbon	-130	-126